## Heats of reaction, calculated (isolated molecules, 298.15 K, from a machine-learned potential, ±3 kJ/mol)

reaction	heat of reaction (kJ/mol)
OCc1cncc(Cc2ccccc2)c1 + O[N+](=O)[O-] ⇌ O=[N+]([O-])c1ccc(Cc2cncc(CO)c2)cc1 + O	-128
OCc1cncc(Cc2ccccc2)c1 + ClCl ⇌ OCc1cncc(C(Cl)c2ccccc2)c1 + Cl	-116
OCc1cncc(Cc2ccccc2)c1 + C ⇌ Cc1ccccc1 + Cc1cncc(CO)c1	11
OCc1cncc(Cc2ccccc2)c1 + ClCl ⇌ OCc1cncc(Cc2cccc(Cl)c2)c1 + Cl	-123
OCc1cncc(Cc2ccccc2)c1 + ClCl ⇌ OC(Cl)c1cncc(Cc2ccccc2)c1 + Cl	-137
OCc1cncc(Cc2ccccc2)c1 ⇌ O=Cc1cncc(Cc2ccccc2)c1 + [H][H]	61
OCc1cncc(Cc2ccccc2)c1 + O[N+](=O)[O-] ⇌ O=[N+]([O-])c1ncc(CO)cc1Cc1ccccc1 + O	-117
OCc1cncc(Cc2ccccc2)c1 + C ⇌ CO + Cc1cncc(Cc2ccccc2)c1	18
OCc1cncc(O)c1 + ClCl ⇌ Oc1cncc(C(O)Cl)c1 + Cl	-136
OCc1cncc(O)c1 + C ⇌ CO + Cc1cncc(O)c1	17
OCc1cncc(O)c1 + ClCl ⇌ OCc1cnc(Cl)c(O)c1 + Cl	-138
OCc1cncc(O)c1 + O[N+](=O)[O-] ⇌ O=[N+]([O-])c1ncc(CO)cc1O + O	-138
OCc1cncc(O)c1 ⇌ O=Cc1cncc(O)c1 + [H][H]	61
OCc1cncc(O)c1 + O[N+](=O)[O-] ⇌ O=[N+]([O-])c1c(O)cncc1CO + O	-122
OCc1cncc(O)c1 + ClCl ⇌ OCc1cncc(O)c1Cl + Cl	-126
OCc1cncc(S)c1 + C ⇌ CO + Cc1cncc(S)c1	18
OCc1cncc(S)c1 ⇌ O=Cc1cncc(S)c1 + [H][H]	63
OCc1cncc(S)c1 + O[N+](=O)[O-] ⇌ O=[N+]([O-])c1c(S)cncc1CO + O	-107
OCc1cncc(S)c1 + ClCl ⇌ OC(Cl)c1cncc(S)c1 + Cl	-136
OCc1cncc(S)c1 + ClCl ⇌ OCc1cnc(Cl)c(S)c1 + Cl	-129
OCc1cncc(S)c1 + O[N+](=O)[O-] ⇌ O=[N+]([O-])c1ncc(CO)cc1S + O	-111
OCc1cncc(S)c1 + ClCl ⇌ OCc1cc(S)cnc1Cl + Cl	-131
Oc1cncc(C(F)(F)F)c1 + O[N+](=O)[O-] ⇌ O=[N+]([O-])c1c(O)cncc1C(F)(F)F + O	-93
Oc1cncc(C(F)(F)F)c1 + ClCl ⇌ Oc1cnc(Cl)c(C(F)(F)F)c1 + Cl	-114
Oc1cncc(C(F)(F)F)c1 + O[N+](=O)[O-] ⇌ O=[N+]([O-])c1ncc(C(F)(F)F)cc1O + O	-129
Oc1cncc(C(F)(F)F)c1 + ClCl ⇌ Oc1cc(C(F)(F)F)cnc1Cl + Cl	-135
Oc1cncc(C(F)(F)F)c1 + C ⇌ Cc1cncc(O)c1 + FC(F)F	14